## Geometry, computed (gas phase, Å, at the energy minimum)

39
C12H17BF5NO2S
F 2.2878 -1.8048 1.3909
C 0.0933 0.0125 1.1996
H 1.0848 2.1847 2.4484
C -0.4446 1.4492 1.3472
H -2.0745 0.2894 -0.6369
C -2.8789 -0.6349 2.0470
H -2.4500 -2.7447 -0.6110
C 1.4619 0.2202 0.4696
C -1.6482 -0.7129 -0.6880
N 0.7277 2.3033 1.5082
C -0.8006 -1.0331 0.5573
S -0.8436 -0.9218 -2.2728
H -1.1182 1.5645 2.1924
H 1.5246 2.1991 -0.4151
H 2.5669 0.0482 -1.3361
C -2.0887 -1.6022 1.2186
H -3.0609 0.3304 1.5725
C -2.6717 -1.7583 -0.2092
H -0.1921 -1.9067 0.3150
H 2.7137 2.0062 0.8598
H -0.9715 1.7653 0.4435
C 1.5864 -0.2741 -0.9857
F -2.2438 -0.4027 3.2303
H 0.0719 1.1570 -1.6196
F -4.0896 -1.1755 2.3517
C 0.5332 0.2328 -1.9892
F 3.7517 -0.3691 0.7310
H -0.5202 0.3807 -4.3863
H -3.7260 -1.5338 -0.3496
H 0.3090 -0.3368 2.2119
O 2.4313 1.0346 -3.4638
C 2.5351 -0.4902 1.2754
H -1.9648 -2.5108 1.8058
O 0.3788 0.6876 -4.5378
H 2.6815 1.3129 -4.3478
B 1.1303 0.6475 -3.4057
C 1.6968 1.7552 0.5662
H 1.5923 -1.3643 -1.0134
F 2.6286 -0.0047 2.5257
SMILES: OB(O)[C@@H]1C[C@@]2(C(F)(F)F)CNC[C@H]2[C@@H]2[C@H](C[C@@H]2C(F)F)S1

39
C12H17BF5NO2S
H -1.0091 1.8727 0.8122
H -1.6766 -1.9103 -1.2799
H 3.6966 1.7385 -0.6173
H 0.9248 1.3891 -1.4683
H 0.0823 0.6963 2.1376
N -1.7150 2.1802 -1.1158
C -0.6985 -0.0265 -1.3536
F 4.5995 1.8482 1.1512
C 0.3039 0.9625 -0.6753
C 3.7048 1.2181 0.3410
O -3.2643 -2.9195 0.1142
F 1.0099 -0.8032 -2.8064
H -2.7002 0.4059 -0.6395
F -0.1677 0.8662 -3.4912
H -1.9705 -2.6942 2.9893
H -0.0862 3.0585 -0.1061
H 1.7215 -0.5476 -0.1099
F -1.0234 -1.1036 -3.4505
H -3.9289 -3.5385 0.4247
C -2.0250 0.7844 -1.4079
H -1.7812 -0.4883 1.0634
O -2.6219 -3.0267 2.3640
H -1.3900 2.6239 -1.9662
H -2.5367 0.6889 -2.3629
H 2.0384 2.1825 1.2155
H 2.8424 -0.6166 2.1769
H 2.2984 0.7133 3.2350
S 0.0642 -1.6728 1.9416
C 2.3640 1.1619 1.0098
C -0.8991 -1.4103 -0.7024
C -0.2220 -0.2726 -2.7750
C 2.1992 0.2583 2.2546
B -2.4328 -2.5261 1.1145
C 1.2485 0.3347 0.3278
C 0.7789 -0.0448 1.7450
H 0.0053 -2.0089 -0.8175
C -1.3169 -1.4412 0.7800
C -0.6019 2.1025 -0.1743
F 4.1852 -0.0350 0.1221
SMILES: OB(O)[C@@H]1C[C@@]2(C(F)(F)F)CNC[C@H]2[C@@H]2[C@H](C[C@H]2C(F)F)S1

44
C12H20BFN4O5S
C -3.1577 -1.2263 -0.6764
H 2.4544 0.3574 -3.0192
C 1.9548 0.8875 -2.2017
H 1.9671 -1.4903 3.2392
C 2.2779 1.9597 0.2291
H -2.4497 1.3005 -0.8720
H 0.0142 -2.8700 2.4507
O -0.1045 2.2983 -3.0085
O -4.7820 -2.2263 0.2076
N -3.5720 -1.6729 0.4700
C 1.3034 0.9371 0.8138
H 1.7070 2.8192 -0.1286
O -2.1732 0.7301 -1.6012
N -4.0818 -1.4896 -1.6775
H -1.1572 -2.5349 0.2595
H -1.1705 0.3888 1.9220
N -0.0093 -0.7838 2.9025
N -5.0520 -2.0800 -1.1537
H 0.2815 -0.4183 -2.2283
H -0.6879 1.6462 -2.6016
C 1.0207 -0.0902 -1.4967
H -0.1532 1.4529 -0.5798
C -1.8694 -0.5256 -1.0174
H 2.9361 2.3010 1.0273
H -0.3218 -0.8272 3.8623
H 2.1314 -1.0522 0.8930
H 1.5238 3.7935 -3.8340
O -1.6974 0.3502 1.1033
C -0.5221 -1.9481 2.1890
C 0.2963 0.5062 -0.2746
H -1.4130 -1.1204 -1.8062
S 3.3179 1.3311 -1.0909
C 1.4354 -0.5918 2.8973
O 2.0421 3.1047 -3.4116
B 1.2405 2.1458 -2.8764
H 1.5871 -0.9785 -1.2111
H 3.0603 0.1299 1.7473
H -1.5611 -2.0687 2.4921
C -0.9099 -0.3704 0.1753
C -0.4900 -1.7769 0.6720
F 0.6092 1.7023 1.7723
C 2.0359 -0.1909 1.5494
H 0.4966 -2.0117 0.2798
H 1.6423 0.2025 3.6124
SMILES: OB(O)[C@@H]1C[C@@H]2[C@@](F)(CCNCC[C@]2(O)[C@H](O)c2nnon2)CS1